Vibrations (computed, isolated molecules, harmonic):

Nc1ccc(CC[C@H](Br)c2ccccc2)cc1, C15H16BrN:

Harmonic vibrations (cm^-1): 18, 28, 37, 52, 76, 120, 142, 169, 230, 261, 268, 287, 317, 395, 409, 409, 417, 430, 488, 517, 544, 573, 626, 636, 652, 682, 708, 726, 745, 777, 801, 831, 833, 848, 857, 884, 933, 954, 968, 972, 988, 1006, 1016, 1025, 1034, 1050, 1084, 1094, 1113, 1143, 1172, 1176, 1189, 1200, 1201, 1224, 1236, 1258, 1304, 1321, 1332, 1351, 1354, 1367, 1375, 1400, 1470, 1489, 1490, 1495, 1533, 1560, 1633, 1633, 1652, 1658, 1675, 3037, 3052, 3084, 3099, 3119, 3162, 3165, 3174, 3179, 3179, 3182, 3188, 3197, 3208, 3566, 3668
Zero-point energy: 7.450 eV
Entropy at 298.15 K (vibrations below 60 cm^-1 counted as 60): 533.1 J/(mol K)
Rotational constants (GHz): 0.477, 0.232, 0.184

O=C(O)[C@H](Br)CCC1CC1, C7H11BrO2:

Harmonic vibrations (cm^-1): 46, 51, 76, 87, 154, 167, 223, 275, 312, 367, 457, 494, 533, 626, 652, 762, 777, 802, 828, 846, 921, 946, 960, 977, 1048, 1067, 1082, 1110, 1131, 1141, 1161, 1205, 1215, 1226, 1265, 1269, 1321, 1352, 1382, 1429, 1433, 1474, 1479, 1494, 1520, 1818, 3030, 3035, 3078, 3103, 3138, 3141, 3142, 3147, 3226, 3240, 3769
Zero-point energy: 4.712 eV
Entropy at 298.15 K (vibrations below 60 cm^-1 counted as 60): 442.2 J/(mol K)
Rotational constants (GHz): 1.296, 0.603, 0.503

O=C(O)[C@H](Br)CCC1CCC1, C8H13BrO2:

Harmonic vibrations (cm^-1): 35, 46, 50, 78, 124, 151, 167, 218, 234, 277, 389, 428, 493, 580, 594, 628, 679, 762, 782, 789, 820, 859, 910, 938, 951, 976, 995, 1025, 1055, 1108, 1135, 1136, 1189, 1202, 1211, 1235, 1257, 1262, 1265, 1273, 1287, 1306, 1331, 1355, 1378, 1392, 1412, 1483, 1487, 1491, 1500, 1518, 1816, 3013, 3036, 3048, 3054, 3056, 3060, 3069, 3108, 3113, 3116, 3132, 3144, 3775
Zero-point energy: 5.504 eV
Entropy at 298.15 K (vibrations below 60 cm^-1 counted as 60): 467.3 J/(mol K)
Rotational constants (GHz): 1.432, 0.335, 0.302

O=C(O)[C@H](Br)CCOC(F)(F)F, C5H6BrF3O3:

Harmonic vibrations (cm^-1): 16, 26, 48, 59, 110, 145, 192, 208, 227, 312, 435, 440, 453, 475, 534, 604, 624, 629, 652, 697, 769, 844, 886, 959, 979, 1074, 1106, 1133, 1166, 1197, 1198, 1261, 1274, 1282, 1312, 1332, 1389, 1435, 1446, 1471, 1528, 1818, 3057, 3075, 3119, 3134, 3146, 3770
Zero-point energy: 3.288 eV
Entropy at 298.15 K (vibrations below 60 cm^-1 counted as 60): 473.5 J/(mol K)
Rotational constants (GHz): 1.141, 0.328, 0.294

O=C(O)[C@H](Br)CC[N+](=O)[O-], C4H6BrNO4:

Harmonic vibrations (cm^-1): 32, 33, 69, 93, 154, 173, 208, 284, 351, 482, 492, 541, 613, 645, 672, 733, 792, 852, 898, 941, 1000, 1094, 1121, 1167, 1200, 1221, 1267, 1330, 1370, 1383, 1417, 1440, 1478, 1493, 1609, 1812, 3077, 3118, 3130, 3146, 3193, 3771
Zero-point energy: 3.093 eV
Entropy at 298.15 K (vibrations below 60 cm^-1 counted as 60): 435.3 J/(mol K)
Rotational constants (GHz): 1.385, 0.571, 0.478

O=C(O)[C@H](Br)CCc1ccc(F)cc1, C10H10BrFO2:

Harmonic vibrations (cm^-1): 25, 36, 42, 47, 123, 129, 158, 205, 285, 316, 342, 422, 425, 428, 454, 488, 529, 556, 622, 646, 652, 721, 732, 776, 832, 836, 846, 866, 948, 964, 970, 978, 1024, 1035, 1109, 1118, 1159, 1161, 1178, 1218, 1234, 1261, 1266, 1315, 1320, 1334, 1371, 1381, 1429, 1450, 1477, 1497, 1553, 1643, 1660, 1817, 3037, 3054, 3101, 3107, 3126, 3174, 3181, 3215, 3215, 3772
Zero-point energy: 4.984 eV
Entropy at 298.15 K (vibrations below 60 cm^-1 counted as 60): 490.4 J/(mol K)
Rotational constants (GHz): 0.860, 0.261, 0.245